Relaxed molecules, calculated positions (Å). Atoms in the order of the SMILES, hydrogens last

atom x y z
O1 -0.870 -0.696 4.247
C2 -1.668 0.173 4.004
C3 -1.602 1.046 2.769
S4 -1.140 2.711 3.384
C5 -0.679 0.533 1.723
C6 -1.020 0.444 0.434
C7 -0.160 -0.037 -0.651
C8 -0.558 0.184 -1.973
C9 0.224 -0.236 -3.040
C10 1.412 -0.890 -2.766
N11 2.247 -1.344 -3.883
O12 1.848 -1.120 -5.016
O13 3.291 -1.919 -3.613
C14 1.837 -1.139 -1.467
C15 1.045 -0.712 -0.416
H16 -2.484 0.424 4.702
H17 -2.612 1.188 2.380
H18 0.030 2.333 3.911
H19 0.303 0.236 2.068
H20 -2.011 0.772 0.134
H21 -1.489 0.698 -2.168
H22 -0.071 -0.067 -4.064
H23 2.765 -1.662 -1.302
H24 1.361 -0.920 0.596

Bonds of each atom but hydrogen, with their lengths:
O1: C2 1.205
C2: O1 1.205, C3 1.514, H16 1.103
C3: C2 1.514, S4 1.834, C5 1.486, H17 1.092
S4: C3 1.834, H18 1.338
C5: C3 1.486, C6 1.336, H19 1.082
C6: C5 1.336, C7 1.466, H20 1.086
C7: C6 1.466, C8 1.398, C15 1.401
C8: C7 1.398, C9 1.388, H21 1.081
C9: C8 1.388, C10 1.384, H22 1.079
C10: C9 1.384, N11 1.467, C14 1.389
N11: C10 1.467, O12 1.222, O13 1.222
O12: N11 1.222
O13: N11 1.222
C14: C10 1.389, C15 1.384, H23 1.078
C15: C7 1.401, C14 1.384, H24 1.080

Double bonds: O1=C2, C5=C6, N11=O12
Aromatic bonds: C7:C8, C7:C15, C8:C9, C9:C10, C10:C14, C14:C15

C3 [C@@H]: H17, S4, C5 clockwise seen from C2
C5=C6 E: C3 and C7 on opposite sides

SMILES: O=C[C@@H](S)/C=C/c1ccc([N+](=O)[O-])cc1

atom x y z
C1 -2.183 -1.498 -0.279
C2 -1.309 -0.371 -0.832
C3 -0.790 -0.779 -2.210
C4 -2.155 0.893 -0.976
C5 -0.109 -0.183 0.114
C6 -0.470 0.143 1.573
O7 0.454 1.142 2.032
C8 1.492 1.276 1.098
C9 2.614 0.305 1.413
O10 2.498 -0.820 1.832
O11 3.809 0.849 1.122
O12 4.863 -0.107 1.330
C13 0.871 0.936 -0.255
H14 -2.610 -1.235 0.689
H15 -3.006 -1.712 -0.961
H16 -1.601 -2.414 -0.154
H17 -1.623 -0.960 -2.890
H18 -0.198 -1.694 -2.148
H19 -0.167 0.001 -2.646
H20 -1.608 1.695 -1.471
H21 -2.508 1.265 -0.015
H22 -3.032 0.674 -1.587
H23 0.444 -1.125 0.113
H24 -1.467 0.566 1.678
H25 -0.388 -0.737 2.211
H26 1.881 2.291 1.152
H27 4.342 -0.859 1.685
H28 1.609 0.636 -0.997
H29 0.349 1.820 -0.619

Bonds of each atom but hydrogen, with their lengths:
C1: C2 1.530, H14 1.090, H15 1.090, H16 1.092
C2: C1 1.530, C3 1.528, C4 1.528, C5 1.540
C3: C2 1.528, H17 1.090, H18 1.092, H19 1.089
C4: C2 1.528, H20 1.090, H21 1.089, H22 1.091
C5: C2 1.540, C6 1.538, C13 1.533, H23 1.092
C6: C5 1.538, O7 1.436, H24 1.088, H25 1.090
O7: C6 1.436, C8 1.403
C8: O7 1.403, C9 1.517, C13 1.527, H26 1.088
C9: C8 1.517, O10 1.206, O11 1.345
O10: C9 1.206
O11: C9 1.345, O12 1.438
O12: O11 1.438, H27 0.981
C13: C5 1.533, C8 1.527, H28 1.089, H29 1.089

Double bond: C9=O10

C8 [C@@H]: H26, C9, C13 clockwise seen from O7

SMILES: CC(C)(C)[C@@H]1CO[C@@H](C(=O)OO)C1